# Computed conformers of C=C[C@@H](CC#N)S/C=C/C#N (isolated molecules, atoms numbered as in the SMILES, hydrogens last, from a machine-learned potential, ±0.4 kJ/mol)

conformer,shape,ΔE (kJ/mol)
1,C1-C2-C3-C4 124°; C2-C3-C4-C5 -65°; C2-C3-S7-C8 59°; C3-S7-C8-C9 165°,0.00
2,C1-C2-C3-C4 -9°; C2-C3-C4-C5 -64°; C2-C3-S7-C8 -59°; C3-S7-C8-C9 -159°,0.70
3,C1-C2-C3-C4 124°; C2-C3-C4-C5 56°; C2-C3-S7-C8 62°; C3-S7-C8-C9 164°,0.97
4,C1-C2-C3-C4 -9°; C2-C3-C4-C5 -173°; C2-C3-S7-C8 -60°; C3-S7-C8-C9 -157°,1.43
5,C1-C2-C3-C4 125°; C2-C3-C4-C5 -175°; C2-C3-S7-C8 61°; C3-S7-C8-C9 164°,2.15